Calculated tautomeric equilibria (gas phase, 298.15 K, machine-learned potential, ±0.7 kcal/mol):

tautomer A	tautomer B	ΔH (A to B) (kcal/mol)	ΔG (A to B) (kcal/mol)
C=C(O)Oc1cscc1-c1ccccc1	CC(=O)Oc1cscc1-c1ccccc1	-24.8	-25.1